Computed conformers (gas phase, atoms numbered as in the SMILES, hydrogens last, from a machine-learned potential, ±0.004 eV):

**CO[C@H]1CC[C@H](N)C1=O**

| conformer | shape | energy above the lowest (eV) |
| --- | --- | --- |
| 1 | C1-O2-C3-C4 164°; C5-C6-N7-H19 -155° | 0.000 |
| 2 | C1-O2-C3-C4 165°; C5-C6-N7-H19 -174° | 0.010 |
| 3 | C1-O2-C3-C4 173°; C5-C6-N7-H19 71° | 0.022 |
| 4 | C1-O2-C3-C4 174°; C5-C6-N7-H19 -52° | 0.057 |
| 5 | C1-O2-C3-C4 73°; C5-C6-N7-H19 87° | 0.061 |

**CO[C@H]1CC[C@@H](N)C1=O**

| conformer | shape | energy above the lowest (eV) |
| --- | --- | --- |
| 1 | C1-O2-C3-C4 173°; C5-C6-N7-H19 175° | 0.000 |
| 2 | C1-O2-C3-C4 174°; C5-C6-N7-H19 -87° | 0.018 |
| 3 | C1-O2-C3-C4 165°; C5-C6-N7-H19 -77° | 0.055 |
| 4 | C1-O2-C3-C4 164°; C5-C6-N7-H19 169° | 0.063 |

**Nc1ccc(CC=C=CCF)cc1**

| conformer | shape | energy above the lowest (eV) |
| --- | --- | --- |
| 1 | H14-N1-C2-C3 -27°; C4-C5-C6-C7 -72°; C5-C6-C7-C8 114°; C8-C9-C10-F11 115° | 0.000 |
| 2 | H14-N1-C2-C3 -26°; C4-C5-C6-C7 -105°; C5-C6-C7-C8 -115°; C8-C9-C10-F11 -120° | 0.001 |
| 3 | H14-N1-C2-C3 -156°; C4-C5-C6-C7 -96°; C5-C6-C7-C8 -122°; C8-C9-C10-F11 -118° | 0.004 |
| 4 | H14-N1-C2-C3 -156°; C4-C5-C6-C7 -76°; C5-C6-C7-C8 117°; C8-C9-C10-F11 -119° | 0.008 |
| 5 | H14-N1-C2-C3 156°; C4-C5-C6-C7 79°; C5-C6-C7-C8 -120°; C8-C9-C10-F11 120° | 0.012 |